## Computed conformers (isolated molecules, atoms numbered as in the SMILES, hydrogens last, machine-learned potential, ±0.4 kJ/mol)

### OCN1CC[C@@H]2CCCC[C@@]2(CO[C@H]2CCC[C@H](B(O)O)CC2)C1

conformer: shape | ΔE (kJ/mol)
- 1: H25-O1-C2-N3 -74°; O1-C2-N3-C4 -62°; C10-C11-C12-O13 -69°; C11-C12-O13-C14 -171°; C12-O13-C14-C15 -56°; C2 on N3 equatorial; C7 on C6 equatorial; C10 on C11 equatorial; C12 on C11 axial; C5 on C6 equatorial; C12 on C11 axial; C24 on C11 equatorial | 0.00
- 2: H25-O1-C2-N3 -74°; O1-C2-N3-C4 -62°; C10-C11-C12-O13 62°; C11-C12-O13-C14 -162°; C12-O13-C14-C15 169° | 5.43
- 3: H25-O1-C2-N3 -53°; O1-C2-N3-C4 165°; C10-C11-C12-O13 -59°; C11-C12-O13-C14 172°; C12-O13-C14-C15 78° | 8.57
- 4: H25-O1-C2-N3 51°; O1-C2-N3-C4 70°; C10-C11-C12-O13 61°; C11-C12-O13-C14 180°; C12-O13-C14-C15 169° | 15.12
- 5: H25-O1-C2-N3 87°; O1-C2-N3-C4 168°; C10-C11-C12-O13 -69°; C11-C12-O13-C14 -170°; C12-O13-C14-C15 -56°; C2 on N3 equatorial; C7 on C6 equatorial; C10 on C11 equatorial; C12 on C11 axial; C5 on C6 equatorial; C12 on C11 axial; C24 on C11 equatorial | 21.83

### OCN1CC[C@@H]2CCCC[C@]2(CO[C@@H]2CCC[C@H](B(O)O)CC2)C1

- 1: H25-O1-C2-N3 -75°; O1-C2-N3-C4 67°; C10-C11-C12-O13 66°; C11-C12-O13-C14 177°; C12-O13-C14-C15 71°; C2 on N3 equatorial; C7 on C6 axial; C10 on C11 equatorial; C12 on C11 axial; C5 on C6 equatorial; C12 on C11 equatorial; C24 on C11 axial | 0.00
- 2: H25-O1-C2-N3 -74°; O1-C2-N3-C4 66°; C10-C11-C12-O13 -59°; C11-C12-O13-C14 -170°; C12-O13-C14-C15 -68°; C2 on N3 equatorial; C7 on C6 axial; C10 on C11 equatorial; C12 on C11 axial; C5 on C6 equatorial; C12 on C11 equatorial; C24 on C11 axial | 4.39
- 3: H25-O1-C2-N3 -50°; O1-C2-N3-C4 -70°; C10-C11-C12-O13 66°; C11-C12-O13-C14 175°; C12-O13-C14-C15 62°; C2 on N3 equatorial; C7 on C6 axial; C10 on C11 equatorial; C12 on C11 axial; C5 on C6 equatorial; C12 on C11 equatorial; C24 on C11 axial | 8.42
- 4: H25-O1-C2-N3 -45°; O1-C2-N3-C4 147°; C10-C11-C12-O13 60°; C11-C12-O13-C14 170°; C12-O13-C14-C15 -172°; C2 on N3 axial; C7 on C6 axial; C10 on C11 equatorial; C12 on C11 axial; C5 on C6 equatorial; C12 on C11 equatorial; C24 on C11 axial | 20.61
- 5: H25-O1-C2-N3 -53°; O1-C2-N3-C4 -70°; C10-C11-C12-O13 -60°; C11-C12-O13-C14 -164°; C12-O13-C14-C15 77° | 24.91